Reaction enthalpies from bond strengths (computed, isolated molecules, 298.15 K, bond dissociation enthalpies in kcal/mol, ±0.6 kcal/mol)

CC(CC#N)CC(=O)O + Br → O=C(O)CBr + CCCC#N: ΔH 12.0 kcal/mol
  broken: C-C in CC(CC#N)CC(=O)O 87.0, Br-H in Br 87.2
  formed: C-Br in O=C(O)CBr 62.0, C-H in CCCC#N 100.2

CCc1cccc2cc(N(C)C)[nH]c12 + F → CF + Cc1cccc2cc(N(C)C)[nH]c12: ΔH 13.7 kcal/mol
  broken: C-C in CCc1cccc2cc(N(C)C)[nH]c12 76.7, F-H in F 136.3
  formed: C-F in CF 110.3, C-H in Cc1cccc2cc(N(C)C)[nH]c12 89.0